# Isomers (calculated, isolated molecules, 298.15 K, machine-learned potential, ±0.009 eV)

## C4H6BBrO2

| isomer | relative enthalpy (eV) |
| --- | --- |
| C=C(Br)/C=C\B(O)O | 0.167 |
| C=C(Br)/C=C/B(O)O | 0.000 |

## C15H18O

| isomer | relative enthalpy (eV) |
| --- | --- |
| C=C[C@H](Cc1ccccc1)O/C=C/C1CC1 | 0.053 |
| C=C[C@H](Cc1ccccc1)O/C=C\C1CC1 | 0.000 |

## C8H10N2

| isomer | relative enthalpy (eV) |
| --- | --- |
| N#C[C@@H]1C=C[C@@H](CN)C=C1 | 0.017 |
| N#C[C@@H]1C=C[C@H](CN)C=C1 | 0.000 |